Electron affinities of radicals (computed, gas phase, 298.15 K, ±0.7 kcal/mol):

radical: anion; electron affinity (kcal/mol)
[NH]Cc1oc(C(F)(F)F)cc1Cc1ccccc1: [NH-]Cc1oc(C(F)(F)F)cc1Cc1ccccc1; 37.9